A molecule relaxed and distorted: calculated positions (Å); atoms in the order of the SMILES, hydrogens last

COc1ccc(C[C@H](Cl)C(F)F)cc1

Relaxed:
C1: at (2.987, -0.676, 2.983)
O2: at (2.642, 0.404, 2.137)
C3: at (1.466, 0.307, 1.465)
C4: at (0.593, -0.774, 1.556)
C5: at (-0.592, -0.762, 0.822)
C6: at (-0.926, 0.302, -0.006)
C7: at (-2.194, 0.295, -0.818)
C8: at (-2.077, -0.379, -2.184)
Cl9: at (-1.797, -2.134, -2.022)
C10: at (-0.956, 0.187, -3.030)
F11: at (-1.143, 1.531, -3.143)
F12: at (-1.005, -0.323, -4.281)
C13: at (-0.038, 1.381, -0.079)
C14: at (1.142, 1.389, 0.645)
H15: at (3.936, -0.410, 3.435)
H16: at (2.239, -0.819, 3.764)
H17: at (3.100, -1.601, 2.415)
H18: at (0.817, -1.621, 2.185)
H19: at (-1.264, -1.606, 0.902)
H20: at (-2.519, 1.321, -1.000)
H21: at (-2.991, -0.207, -0.273)
H22: at (-3.004, -0.266, -2.742)
H23: at (0.033, 0.007, -2.614)
H24: at (-0.278, 2.228, -0.708)
H25: at (1.825, 2.224, 0.594)

177.0 kcal/mol higher:
C1: at (3.031, -0.684, 3.116)
O2: at (2.669, 0.573, 2.300)
C3: at (1.316, 0.402, 1.714)
C4: at (0.456, -0.757, 1.701)
C5: at (-0.613, -0.840, 0.744)
C6: at (-0.995, 0.329, -0.101)
C7: at (-2.187, 0.283, -0.815)
C8: at (-1.994, -0.368, -2.053)
Cl9: at (-1.727, -1.928, -2.082)
C10: at (-1.006, -0.007, -3.148)
F11: at (-1.052, 1.535, -3.036)
F12: at (-1.090, -0.394, -4.296)
C13: at (0.013, 1.366, -0.153)
C14: at (1.115, 1.385, 0.523)
H15: at (3.826, -0.338, 3.448)
H16: at (2.394, -0.682, 3.858)
H17: at (2.942, -1.710, 2.389)
H18: at (0.889, -1.664, 2.198)
H19: at (-1.270, -1.651, 0.972)
H20: at (-2.423, 1.477, -0.951)
H21: at (-2.893, -0.154, -0.371)
H22: at (-2.989, -0.306, -2.855)
H23: at (0.095, 0.029, -2.663)
H24: at (-0.253, 2.187, -0.729)
H25: at (1.832, 2.142, 0.439)